**Reaction energies (calculated, gas phase, 298.15 K, ±3 kJ/mol)**

reaction: type | ΔH (kJ/mol) | ΔG (kJ/mol) | log10 K
CCCOC(=O)c1cccc(C)c1 + nitric acid, O[N+](=O)[O-] = CCCOC(=O)c1cc(C)cc([N+](=O)[O-])c1 + water, O: nitration of the aromatic ring with nitric acid | -126.5 | -120.2 | 21.1
CCCOC(=O)c1cccc(C)c1 + methane, C = ethane, CC + CCOC(=O)c1cccc(C)c1: exchange of groups with methane | 11.1 | 7.2 | -1.3
CCCOC(=O)c1cccc(C)c1 + water, O = 1-propanol, CCCO + Cc1cccc(C(=O)O)c1: hydrolysis of the C(=O)-O bond | 20.9 | 13.9 | -2.4
CCCOC(=O)c1cccc(C)c1 + chlorine, ClCl = CCCOC(=O)c1cc(C)ccc1Cl + hydrogen chloride, Cl: chlorination of the aromatic ring | -102.6 | -99.8 | 17.5